Calculated forces (±0.9 kJ/mol/Å), one bond to hydrogen stretched or pressed. Atoms in the order of the SMILES, hydrogens last

molecule             bond    relaxed length (Å)  length (Å)  force on H, away from its neighbour (kJ/mol/Å)  energy above the relaxed shape (kJ/mol)
C=C/C=C/C(=O)C(N)=O  C2–H12  1.084               1.301       -398.8                                          53.1